# Enthalpies of isomers, computed (isolated molecules, 298.15 K)

## C8H6O2 (±0.009 eV)

isomer	enthalpy above the lowest of these (eV)
C#C/C=C/C(=O)OCC#C	0.000
C#C/C=C\C(=O)OCC#C	0.112

## C9H17FN2O4 (±0.011 eV)

isomer	enthalpy above the lowest of these (eV)
CCO[C@@H](O)C[C@]1(F)C[C@@](N)(C(=O)O)CN1	0.000
CCO[C@@H](O)C[C@]1(F)C[C@](N)(C(=O)O)CN1	0.016
CCO[C@@H](O)C[C@@]1(F)C[C@@](N)(C(=O)O)CN1	0.059
CCO[C@@H](O)C[C@@]1(F)C[C@](N)(C(=O)O)CN1	0.177

## C11H20O2 (±0.02 eV)

isomer	enthalpy above the lowest of these (eV)
CC(C)C1(C(=O)O)CCCCCC1	0.000
CC(=O)C1(CCO)CCCCCC1	0.876
CCOC1(OCC)CC[C@@H]2C[C@@H]2C1	1.852

## C13H21NS (±0.011 eV)

isomer	enthalpy above the lowest of these (eV)
C#CN1CCC[C@@H]2CSC[C@H](C(C)C)[C@H]21	0.000
C#CN1CCC[C@@H]2CSC[C@@H](C(C)C)[C@@H]21	0.083
C#CN1CCC[C@@H]2CSC[C@@H](C(C)C)[C@H]21	0.150
C#CN1CCC[C@@H]2CSC[C@H](C(C)C)[C@@H]21	0.180

## C10H16O3Si (±0.03 eV)

isomer	enthalpy above the lowest of these (eV)
CC#CCC(=O)OC(=O)C[Si](C)(C)C	0.000
C#CCCC(=O)OC(=O)C[Si](C)(C)C	0.156

## C9H12O2 (±0.009 eV)

isomer	enthalpy above the lowest of these (eV)
CC(=O)C/C(=C\C=O)C1CC1	0.000
CC(=O)C/C(=C/C=O)C1CC1	0.096